## Bond lengths and angles (computed, gas phase, atoms numbered as in the SMILES, hydrogens last)

### O=N[C@@H](CO)C1CC1

bond   length (Å)
O1=N2  1.209
N2-C3  1.499
C3-C4  1.514
C4-O5  1.413
C3-C6  1.504
C6-C7  1.500
C7-C8  1.501
C8-C6  1.504

angle     value (degrees)
O1-N2-C3  114.1
N2-C3-C4  114.1
N2-C3-C6  106.4
C4-C3-C6  112.8
C3-C4-O5  112.9
C3-C6-C7  119.5
C3-C6-C8  118.5
C7-C6-C8  59.9
C6-C7-C8  60.2
C7-C8-C6  59.9

### O=C1N[C@@H]([SiH3])[C@@H]1c1ccncc1

bond     length (Å)
O1=C2    1.202
C2-N3    1.365
N3-C4    1.475
C4-Si5   1.881
C4-C6    1.564
C6-C7    1.497
C7:C8    1.392
C8:C9    1.390
C9:N10   1.335
N10:C11  1.335
C11:C12  1.389
C6-C2    1.544
C12:C7   1.392

angle      value (degrees)
O1-C2-N3   133.2
O1-C2-C6   135.4
N3-C2-C6   91.4
C2-N3-C4   96.1
N3-C4-Si5  115.5
N3-C4-C6   86.6
Si5-C4-C6  116.2
C4-C6-C7   118.3
C4-C6-C2   85.7
C7-C6-C2   117.4
C6-C7-C8   121.0
C6-C7-C12  121.3
C8-C7-C12  117.7
C7-C8-C9   118.7

### O=C1N[C@@H]([SiH3])[C@H]1c1ccncc1

bond     length (Å)
O1=C2    1.203
C2-N3    1.364
N3-C4    1.475
C4-Si5   1.888
C4-C6    1.572
C6-C7    1.498
C7:C8    1.391
C8:C9    1.391
C9:N10   1.334
N10:C11  1.336
C11:C12  1.388
C6-C2    1.541
C12:C7   1.394

angle      value (degrees)
O1-C2-N3   132.9
O1-C2-C6   135.4
N3-C2-C6   91.7
C2-N3-C4   96.2
N3-C4-Si5  114.0
N3-C4-C6   86.5
Si5-C4-C6  118.8
C4-C6-C7   118.3
C4-C6-C2   85.6
C7-C6-C2   117.7
C6-C7-C8   122.4
C6-C7-C12  120.1
C8-C7-C12  117.5
C7-C8-C9   118.8

### O=C(Oc1csc([N+](=O)[O-])n1)C1CCCCC1

bond     length (Å)
O1=C2    1.199
C2-O3    1.369
O3-C4    1.363
C4:C5    1.372
C5:S6    1.711
S6:C7    1.703
C7-N8    1.457
N8=O9    1.213
N8-O10   1.227
C7:N11   1.291
C2-C12   1.503
C12-C13  1.524
C13-C14  1.525
C14-C15  1.525
C15-C16  1.524
C16-C17  1.524
N11:C4   1.359
C17-C12  1.537

angle      value (degrees)
O1-C2-O3   123.6
O1-C2-C12  126.7
O3-C2-C12  109.6
C2-O3-C4   121.3
O3-C4-C5   130.1
O3-C4-N11  113.5
C5-C4-N11  116.4
C4-C5-S6   109.3
C5-S6-C7   88.2
S6-C7-N8   119.3
S6-C7-N11  117.8
N8-C7-N11  122.9
C7-N8-O9   118.2
C7-N8-O10  115.2

### CC(=O)N1C[C@@H](C(C)(C)C)CC1=O

bond     length (Å)
C1-C2    1.499
C2=O3    1.213
C2-N4    1.397
N4-C5    1.462
C5-C6    1.534
C6-C7    1.537
C7-C8    1.529
C7-C9    1.529
C7-C10   1.528
C6-C11   1.528
C11-C12  1.514
C12=O13  1.207
C12-N4   1.394

angle      value (degrees)
C1-C2-O3   123.2
C1-C2-N4   118.1
O3-C2-N4   118.6
C2-N4-C5   119.2
C2-N4-C12  128.0
C5-N4-C12  112.6
N4-C5-C6   103.6
C5-C6-C7   115.3
C5-C6-C11  103.1
C7-C6-C11  116.8
C6-C7-C8   108.6
C6-C7-C9   112.8
C6-C7-C10  108.6
C8-C7-C9   108.9

### C=CO[C@@H](/C=C/Br)OC(F)(F)F

bond    length (Å)
C1=C2   1.325
C2-O3   1.375
O3-C4   1.378
C4-C5   1.494
C5=C6   1.326
C6-Br7  1.877
C4-O8   1.450
O8-C9   1.338
C9-F10  1.340
C9-F11  1.317
C9-F12  1.342

angle       value (degrees)
C1-C2-O3    120.9
C2-O3-C4    115.2
O3-C4-C5    110.2
O3-C4-O8    107.9
C5-C4-O8    108.7
C4-C5-C6    122.3
C5-C6-Br7   122.0
C4-O8-C9    115.9
O8-C9-F10   112.4
O8-C9-F11   108.7
O8-C9-F12   112.6
F10-C9-F11  108.6
F10-C9-F12  106.2
F11-C9-F12  108.3